Bond lengths and angles of CSc1csc(-c2ccccc2)n1 (calculated, gas phase, atoms numbered as in the SMILES, hydrogens last)

| bond | length (Å) |
| --- | --- |
| C1-S2 | 1.803 |
| S2-C3 | 1.753 |
| C3:C4 | 1.366 |
| C4:S5 | 1.710 |
| S5:C6 | 1.732 |
| C6-C7 | 1.467 |
| C7:C8 | 1.396 |
| C8:C9 | 1.389 |
| C9:C10 | 1.391 |
| C10:C11 | 1.392 |
| C11:C12 | 1.388 |
| C6:N13 | 1.307 |
| N13:C3 | 1.371 |
| C12:C7 | 1.397 |

| angle | value (degrees) |
| --- | --- |
| C1-S2-C3 | 99.8 |
| S2-C3-C4 | 123.5 |
| S2-C3-N13 | 121.0 |
| C4-C3-N13 | 115.5 |
| C3-C4-S5 | 109.8 |
| C4-S5-C6 | 89.6 |
| S5-C6-C7 | 122.3 |
| S5-C6-N13 | 114.2 |
| C7-C6-N13 | 123.6 |
| C6-C7-C8 | 121.4 |
| C6-C7-C12 | 119.2 |
| C8-C7-C12 | 119.4 |
| C7-C8-C9 | 120.3 |
| C8-C9-C10 | 120.1 |